Computed deprotonation enthalpies (gas phase, 298.15 K, ±0.5 kcal/mol):

O=CC1CCCC(C=O)O1

{"ion_formed": "O=C[C-]1CCCC(C=O)O1", "atom": "C", "deprotonation_enthalpy_kcal_per_mol": 356.7}

O=CC1CCCC(Cc2ccccc2)O1

{"ion_formed": "O=C[C-]1CCCC(Cc2ccccc2)O1", "atom": "C", "deprotonation_enthalpy_kcal_per_mol": 362.9}

O=CC1CCCC(Cl)O1

{"ion_formed": "O=C[C-]1CCCC(Cl)O1", "atom": "C", "deprotonation_enthalpy_kcal_per_mol": 359.3}

O=CC1CCCC(F)O1

{"ion_formed": "O=C[C-]1CCCC(F)O1", "atom": "C", "deprotonation_enthalpy_kcal_per_mol": 360.5}

O=CC1CCCC(S)O1

{"ion_formed": "O=CC1CCCC([S-])O1", "atom": "S", "deprotonation_enthalpy_kcal_per_mol": 340.8}
{"ion_formed": "O=C[C-]1CCCC(S)O1", "atom": "C", "deprotonation_enthalpy_kcal_per_mol": 360.2}

O=CC1CCCC(c2ccccc2)O1

{"ion_formed": "O=C[C-]1CCCC(c2ccccc2)O1", "atom": "C", "deprotonation_enthalpy_kcal_per_mol": 361.4}

O=CC1CCCCO1

{"ion_formed": "O=C[C-]1CCCCO1", "atom": "C", "deprotonation_enthalpy_kcal_per_mol": 364.9}

O=[N+]([O-])C1CCCC(Br)O1

{"ion_formed": "O=[N+]([O-])[C-]1CCCC(Br)O1", "atom": "C", "deprotonation_enthalpy_kcal_per_mol": 352.7}